Tautomers (calculated, gas phase, 298.15 K, ±0.4 kcal/mol)

| tautomer A | tautomer B | ΔH (A to B) (kcal/mol) | ΔG (A to B) (kcal/mol) | B at equilibrium (%) |
| --- | --- | --- | --- | --- |
| C=Cc1cnc(O)cn1 | C=Cc1c[nH]c(=O)cn1 | 1.4 | 1.4 | 9 |
| C=Cc1cnc(O)cn1 | CC=C1C=NC(=O)C=N1 | 13.1 | 12.4 | <1 |